A molecule relaxed and distorted, calculated positions (Å). Atoms in the order of the SMILES, hydrogens last

CC[C@@H](Br)c1ccc(F)cc1:

Relaxed:
atom x y z
C1 -1.96 -1.36 0.80
C2 -1.70 0.00 1.44
C3 -1.15 0.99 0.42
Br4 -0.97 2.75 1.29
C5 0.16 0.59 -0.19
C6 1.27 0.31 0.61
C7 2.47 -0.10 0.04
C8 2.54 -0.22 -1.34
F9 3.69 -0.62 -1.90
C10 1.46 0.06 -2.16
C11 0.27 0.46 -1.57
H12 -2.67 -1.27 -0.03
H13 -2.38 -2.05 1.53
H14 -1.05 -1.79 0.41
H15 -0.99 -0.10 2.26
H16 -2.62 0.41 1.86
H17 -1.88 1.17 -0.36
H18 1.21 0.43 1.68
H19 3.34 -0.32 0.64
H20 1.56 -0.05 -3.23
H21 -0.59 0.69 -2.20

1.20 eV higher:
atom x y z
C1 -2.00 -1.30 0.74
C2 -1.70 0.01 1.45
C3 -1.11 1.00 0.37
Br4 -0.91 2.70 1.26
C5 0.13 0.58 -0.21
C6 1.29 0.34 0.61
C7 2.49 -0.03 0.07
C8 2.55 -0.21 -1.36
F9 3.61 -0.62 -1.87
C10 1.43 0.05 -2.17
C11 0.25 0.48 -1.57
H12 -2.66 -1.28 -0.02
H13 -2.37 -2.10 1.50
H14 -0.98 -1.83 0.38
H15 -1.00 -0.11 2.30
H16 -2.57 0.33 1.86
H17 -1.90 1.11 -0.41
H18 1.23 0.45 1.69
H19 3.31 -0.41 0.67
H20 1.57 -0.04 -3.23
H21 -0.59 0.71 -2.28